# Bonds broken and formed (computed, gas phase, 298.15 K, bond dissociation enthalpies in kcal/mol, ±0.6 kcal/mol)

NC(=O)c1cccc(NC(=O)CCl)c1 + Cl (hydrogen chloride) -> NC(=O)Cl + O=C(CCl)Nc1ccccc1
Broken: C-C in NC(=O)c1cccc(NC(=O)CCl)c1 101.1, Cl-H in Cl (hydrogen chloride) 103.0
Formed: C-Cl in NC(=O)Cl 84.4, C-H in O=C(CCl)Nc1ccccc1 112.7
ΔH = 204.1 - 197.1 = 7.0 kcal/mol

NC(=O)c1cccc(NC(=O)C[N+](=O)[O-])c1 + CCl (chloromethane) -> CNC(=O)c1cccc(NC(=O)C[N+](=O)[O-])c1 + Cl (hydrogen chloride)
Broken: N-H in NC(=O)c1cccc(NC(=O)C[N+](=O)[O-])c1 111.2, C-Cl in CCl (chloromethane) 83.6
Formed: N-C in CNC(=O)c1cccc(NC(=O)C[N+](=O)[O-])c1 93.6, H-Cl in Cl (hydrogen chloride) 103.0
ΔH = 194.8 - 196.6 = -1.8 kcal/mol

NCC(=O)Nc1cccc(Br)c1 + Cl (hydrogen chloride) -> NCCl + O=CNc1cccc(Br)c1
Broken: C-C in NCC(=O)Nc1cccc(Br)c1 83.5, Cl-H in Cl (hydrogen chloride) 103.0
Formed: C-Cl in NCCl 81.9, C-H in O=CNc1cccc(Br)c1 94.1
ΔH = 186.5 - 176.0 = 10.5 kcal/mol